Tautomers, computed (gas phase, 298.15 K, machine-learned potential, ±0.7 kcal/mol):

tautomer A	tautomer B	ΔH (A to B) (kcal/mol)	ΔG (A to B) (kcal/mol)	B at equilibrium (%)
CP(C)C1CCC=C1c1ccc(N)cc1	CP(C)C1CCCC1=C1C=CC(=N)C=C1	17.3	17.7	<1